Bond lengths and angles, computed (gas phase, atoms numbered as in the SMILES, hydrogens last)

CC(=O)N[C@H]1CCC[C@@H](N)N1

| bond | length (Å) |
| --- | --- |
| C1-C2 | 1.509 |
| C2=O3 | 1.219 |
| C2-N4 | 1.360 |
| N4-C5 | 1.446 |
| C5-C6 | 1.521 |
| C6-C7 | 1.523 |
| C7-C8 | 1.524 |
| C8-C9 | 1.523 |
| C9-N10 | 1.451 |
| C9-N11 | 1.458 |
| N11-C5 | 1.456 |
| C1-H12 | 1.086 |
| C1-H13 | 1.089 |
| C1-H14 | 1.088 |
| N4-H15 | 1.005 |
| C5-H16 | 1.097 |
| C6-H17 | 1.090 |
| C6-H18 | 1.093 |
| C7-H19 | 1.094 |
| C7-H20 | 1.090 |
| C8-H21 | 1.091 |
| C8-H22 | 1.094 |
| C9-H23 | 1.101 |
| N10-H24 | 1.013 |
| N10-H25 | 1.011 |
| N11-H26 | 1.014 |

| angle | value (degrees) |
| --- | --- |
| C1-C2-O3 | 122.1 |
| C1-C2-N4 | 115.5 |
| O3-C2-N4 | 122.4 |
| C2-N4-C5 | 122.0 |
| N4-C5-C6 | 112.3 |
| N4-C5-N11 | 106.8 |
| C6-C5-N11 | 109.8 |
| C5-C6-C7 | 110.4 |
| C6-C7-C8 | 109.9 |
| C7-C8-C9 | 110.7 |
| C8-C9-N10 | 115.7 |
| C8-C9-N11 | 109.0 |
| N10-C9-N11 | 106.3 |
| C9-N11-C5 | 113.2 |

CC(=O)N[C@H]1CCC[C@H](NC(C)=O)N1

| bond | length (Å) |
| --- | --- |
| C1-C2 | 1.509 |
| C2=O3 | 1.220 |
| C2-N4 | 1.359 |
| N4-C5 | 1.444 |
| C5-C6 | 1.522 |
| C6-C7 | 1.524 |
| C7-C8 | 1.526 |
| C8-C9 | 1.520 |
| C9-N10 | 1.465 |
| N10-C11 | 1.356 |
| C11-C12 | 1.507 |
| C11=O13 | 1.222 |
| C9-N14 | 1.452 |
| N14-C5 | 1.456 |
| C1-H15 | 1.088 |
| C1-H16 | 1.089 |
| C1-H17 | 1.085 |
| N4-H18 | 1.005 |
| C5-H19 | 1.096 |
| C6-H20 | 1.090 |
| C6-H21 | 1.093 |
| C7-H22 | 1.090 |
| C7-H23 | 1.094 |
| C8-H24 | 1.091 |
| C8-H25 | 1.090 |
| C9-H26 | 1.089 |
| N10-H27 | 1.004 |
| C12-H28 | 1.088 |
| C12-H29 | 1.088 |
| C12-H30 | 1.087 |
| N14-H31 | 1.015 |

| angle | value (degrees) |
| --- | --- |
| C1-C2-O3 | 122.2 |
| C1-C2-N4 | 115.3 |
| O3-C2-N4 | 122.4 |
| C2-N4-C5 | 122.3 |
| N4-C5-C6 | 112.2 |
| N4-C5-N14 | 106.7 |
| C6-C5-N14 | 109.5 |
| C5-C6-C7 | 110.5 |
| C6-C7-C8 | 110.0 |
| C7-C8-C9 | 111.3 |
| C8-C9-N10 | 109.1 |
| C8-C9-N14 | 110.2 |
| N10-C9-N14 | 113.4 |
| C9-N10-C11 | 120.8 |

CC(=O)N[C@H]1CCC[C@H](S)N1

| bond | length (Å) |
| --- | --- |
| C1-C2 | 1.508 |
| C2=O3 | 1.221 |
| C2-N4 | 1.357 |
| N4-C5 | 1.465 |
| C5-C6 | 1.520 |
| C6-C7 | 1.526 |
| C7-C8 | 1.526 |
| C8-C9 | 1.520 |
| C9-S10 | 1.821 |
| C9-N11 | 1.452 |
| N11-C5 | 1.450 |
| C1-H12 | 1.088 |
| C1-H13 | 1.088 |
| C1-H14 | 1.087 |
| N4-H15 | 1.003 |
| C5-H16 | 1.089 |
| C6-H17 | 1.090 |
| C6-H18 | 1.091 |
| C7-H19 | 1.094 |
| C7-H20 | 1.090 |
| C8-H21 | 1.090 |
| C8-H22 | 1.091 |
| C9-H23 | 1.098 |
| S10-H24 | 1.338 |
| N11-H25 | 1.013 |

| angle | value (degrees) |
| --- | --- |
| C1-C2-O3 | 122.0 |
| C1-C2-N4 | 116.3 |
| O3-C2-N4 | 121.7 |
| C2-N4-C5 | 120.8 |
| N4-C5-C6 | 109.0 |
| N4-C5-N11 | 113.5 |
| C6-C5-N11 | 110.1 |
| C5-C6-C7 | 111.2 |
| C6-C7-C8 | 110.0 |
| C7-C8-C9 | 110.5 |
| C8-C9-S10 | 112.3 |
| C8-C9-N11 | 109.5 |
| S10-C9-N11 | 105.4 |
| C9-N11-C5 | 113.9 |